**Tautomeric equilibria (calculated, gas phase, 298.15 K, machine-learned potential, ±2 kJ/mol)**

tautomer A,tautomer B,ΔH (A to B) (kJ/mol),ΔG (A to B) (kJ/mol),B at equilibrium (%)
C=CCNC(O)=C(C#N)C[N+](=O)[O-],C=CCNC(=O)C(C#N)C[N+](=O)[O-],-51,-51,>99
C=CCNC(=O)C(C#N)C=[N+]([O-])O,C=CCNC(=O)C(C#N)C[N+](=O)[O-],-57,-54,>99
C=CCNC(O)=C(C#N)C=[N+]([O-])O,C=CCNC(=O)C(C#N)C[N+](=O)[O-],-71,-75,>99
C=CCN=C(O)C(C#N)C[N+](=O)[O-],C=CCNC(=O)C(C#N)C[N+](=O)[O-],-66,-66,>99
C#CCN=C(O)CC(F)F,C#CCNC(=O)CC(F)F,-55,-58,>99
C#CCNC(O)=CC(F)F,C#CCNC(=O)CC(F)F,-93,-96,>99
COc1cccc(=S)[nH]1,COc1cccc(S)n1,-25,-27,>99